Bond dissociation enthalpies, calculated (gas phase, 298.15 K, machine-learned potential, ±0.02 eV):

C=CN1CCC(Cl)CC1=O:

| bond | radicals formed | bond dissociation enthalpy (eV) |
| --- | --- | --- |
| C-H | C=[C]N1CCC(Cl)CC1=O + [H] (hydrogen atom) | 4.866 |
| C-H | [CH]=CN1CCC(Cl)CC1=O + [H] (hydrogen atom) | 4.856 |
| C-N | [CH]=C (vinyl radical) + O=C1CC(Cl)CC[N]1 | 4.689 |
| C-H | C=CN1C[CH]C(Cl)CC1=O + [H] (hydrogen atom) | 4.285 |
| C-H | C=CN1CC[C](Cl)CC1=O + [H] (hydrogen atom) | 4.207 |
| C-H | C=CN1CCC(Cl)[CH]C1=O + [H] (hydrogen atom) | 4.067 |
| C-H | C=CN1[CH]CC(Cl)CC1=O + [H] (hydrogen atom) | 4.041 |
| C-Cl | C=CN1CC[CH]CC1=O + [Cl] (chlorine atom) | 3.678 |

C=CN1CCC(N(C)C)CC1=O:

| bond | radicals formed | bond dissociation enthalpy (eV) |
| --- | --- | --- |
| C-H | C=[C]N1CCC(N(C)C)CC1=O + [H] (hydrogen atom) | 4.869 |
| C-H | [CH]=CN1CCC(N(C)C)CC1=O + [H] (hydrogen atom) | 4.855 |
| C-N | [CH]=C (vinyl radical) + CN(C)C1CC[N]C(=O)C1 | 4.646 |
| C-H | C=CN1C[CH]C(N(C)C)CC1=O + [H] (hydrogen atom) | 4.325 |
| C-H | C=CN1CCC(N(C)C)[CH]C1=O + [H] (hydrogen atom) | 4.055 |
| C-H | C=CN1[CH]CC(N(C)C)CC1=O + [H] (hydrogen atom) | 4.036 |
| C-H | [CH2]N(C)C1CCN(C=C)C(=O)C1 + [H] (hydrogen atom) | 3.984 |
| C-H | C=CN1CC[C](N(C)C)CC1=O + [H] (hydrogen atom) | 3.984 |
| C-N | C=CN1CC[CH]CC1=O + C[N]C | 3.398 |
| C-N | C=CN1CCC([N]C)CC1=O + [CH3] (methyl radical) | 3.355 |

C=CN1CCC(SC)CC1=O:

| bond | radicals formed | bond dissociation enthalpy (eV) |
| --- | --- | --- |
| C-H | C=[C]N1CCC(SC)CC1=O + [H] (hydrogen atom) | 4.868 |
| C-H | [CH]=CN1CCC(SC)CC1=O + [H] (hydrogen atom) | 4.853 |
| C-N | [CH]=C (vinyl radical) + CSC1CC[N]C(=O)C1 | 4.683 |
| C-H | C=CN1C[CH]C(SC)CC1=O + [H] (hydrogen atom) | 4.331 |
| C-H | C=CN1CCC(SC)[CH]C1=O + [H] (hydrogen atom) | 4.078 |
| C-H | [CH2]SC1CCN(C=C)C(=O)C1 + [H] (hydrogen atom) | 4.064 |
| C-H | C=CN1[CH]CC(SC)CC1=O + [H] (hydrogen atom) | 4.031 |
| C-H | C=CN1CC[C](SC)CC1=O + [H] (hydrogen atom) | 4.005 |
| C-S | C=CN1CCC([S])CC1=O + [CH3] (methyl radical) | 3.227 |
| C-S | C=CN1CC[CH]CC1=O + C[S] | 3.140 |

C=CN1CCC(c2ccccc2)CC1=O:

| bond | radicals formed | bond dissociation enthalpy (eV) |
| --- | --- | --- |
| C-H | C=CN1CCC(c2cc[c]cc2)CC1=O + [H] (hydrogen atom) | 4.901 |
| C-H | C=CN1CCC(c2c[c]ccc2)CC1=O + [H] (hydrogen atom) | 4.888 |
| C-H | C=CN1CCC(c2[c]cccc2)CC1=O + [H] (hydrogen atom) | 4.864 |
| C-H | [CH]=CN1CCC(c2ccccc2)CC1=O + [H] (hydrogen atom) | 4.857 |
| C-H | C=[C]N1CCC(c2ccccc2)CC1=O + [H] (hydrogen atom) | 4.857 |
| C-N | [CH]=C (vinyl radical) + O=C1CC(c2ccccc2)CC[N]1 | 4.677 |
| C-C | C=CN1CC[CH]CC1=O + [c]1ccccc1 (phenyl radical) | 4.431 |
| C-H | C=CN1C[CH]C(c2ccccc2)CC1=O + [H] (hydrogen atom) | 4.313 |
| C-H | C=CN1CCC(c2ccccc2)[CH]C1=O + [H] (hydrogen atom) | 4.045 |
| C-H | C=CN1[CH]CC(c2ccccc2)CC1=O + [H] (hydrogen atom) | 4.031 |
| C-H | C=CN1CC[C](c2ccccc2)CC1=O + [H] (hydrogen atom) | 3.802 |

C=CN1CCCCC1=O:

| bond | radicals formed | bond dissociation enthalpy (eV) |
| --- | --- | --- |
| C-H | C=[C]N1CCCCC1=O + [H] (hydrogen atom) | 4.855 |
| C-H | [CH]=CN1CCCCC1=O + [H] (hydrogen atom) | 4.851 |
| C-N | [CH]=C (vinyl radical) + O=C1CCCC[N]1 | 4.665 |
| C-H | C=CN1CC[CH]CC1=O + [H] (hydrogen atom) | 4.311 |
| C-H | C=CN1C[CH]CCC1=O + [H] (hydrogen atom) | 4.309 |
| C-H | C=CN1CCC[CH]C1=O + [H] (hydrogen atom) | 4.037 |
| C-H | C=CN1[CH]CCCC1=O + [H] (hydrogen atom) | 4.029 |

CC(=O)C1CCN(Br)C(=O)C1:

| bond | radicals formed | bond dissociation enthalpy (eV) |
| --- | --- | --- |
| C-H | CC(=O)C1[CH]CN(Br)C(=O)C1 + [H] (hydrogen atom) | 4.356 |
| C-H | [CH2]C(=O)C1CCN(Br)C(=O)C1 + [H] (hydrogen atom) | 4.163 |
| C-H | CC(=O)C1[CH]C(=O)N(Br)CC1 + [H] (hydrogen atom) | 4.061 |
| C-H | CC(=O)C1C[CH]N(Br)C(=O)C1 + [H] (hydrogen atom) | 4.019 |
| C-H | CC(=O)[C]1CCN(Br)C(=O)C1 + [H] (hydrogen atom) | 3.862 |
| C-C | [CH3] (methyl radical) + O=[C]C1CCN(Br)C(=O)C1 | 3.690 |
| C-C | C[C]=O (acetyl radical) + O=C1C[CH]CCN1Br | 3.539 |
| Br-N | CC(=O)C1CC[N]C(=O)C1 + [Br] (bromine atom) | 2.315 |

CC(=O)C1CCN(C#N)C(=O)C1:

| bond | radicals formed | bond dissociation enthalpy (eV) |
| --- | --- | --- |
| C-N | CC(=O)C1CC[N]C(=O)C1 + [C]#N | 4.966 |
| C-H | CC(=O)C1[CH]CN(C#N)C(=O)C1 + [H] (hydrogen atom) | 4.313 |
| C-H | [CH2]C(=O)C1CCN(C#N)C(=O)C1 + [H] (hydrogen atom) | 4.161 |
| C-H | CC(=O)C1C[CH]N(C#N)C(=O)C1 + [H] (hydrogen atom) | 4.081 |
| C-H | CC(=O)C1[CH]C(=O)N(C#N)CC1 + [H] (hydrogen atom) | 4.010 |
| C-H | CC(=O)[C]1CCN(C#N)C(=O)C1 + [H] (hydrogen atom) | 3.879 |
| C-C | [CH3] (methyl radical) + N#CN1CCC([C]=O)CC1=O | 3.706 |
| C-C | C[C]=O (acetyl radical) + N#CN1CC[CH]CC1=O | 3.504 |

CC(=O)C1CCN(C(=O)O)C(=O)C1:

| bond | radicals formed | bond dissociation enthalpy (eV) |
| --- | --- | --- |
| C-O | CC(=O)C1CCN([C]=O)C(=O)C1 + [OH] (hydroxyl radical) | 4.924 |
| O-H | CC(=O)C1CCN(C([O])=O)C(=O)C1 + [H] (hydrogen atom) | 4.891 |
| C-N | CC(=O)C1CC[N]C(=O)C1 + O=[C]O | 4.535 |
| C-H | CC(=O)C1[CH]CN(C(=O)O)C(=O)C1 + [H] (hydrogen atom) | 4.284 |
| C-H | [CH2]C(=O)C1CCN(C(=O)O)C(=O)C1 + [H] (hydrogen atom) | 4.167 |
| C-H | CC(=O)C1C[CH]N(C(=O)O)C(=O)C1 + [H] (hydrogen atom) | 4.090 |
| C-H | CC(=O)C1[CH]C(=O)N(C(=O)O)CC1 + [H] (hydrogen atom) | 4.026 |
| C-H | CC(=O)[C]1CCN(C(=O)O)C(=O)C1 + [H] (hydrogen atom) | 3.840 |
| C-C | [CH3] (methyl radical) + O=[C]C1CCN(C(=O)O)C(=O)C1 | 3.715 |
| C-C | C[C]=O (acetyl radical) + O=C(O)N1CC[CH]CC1=O | 3.492 |